**Computed acidities (isolated molecules, 298.15 K, ±0.02 eV)**

**CC(C)(C)N(S)C(=O)O**

ion formed	atom	deprotonation enthalpy (eV)
CC(C)(C)N([S-])C(=O)O	S	14.205
CC(C)(C)N(S)C(=O)[O-]	O	14.647

**CC(C)N(CCl)C(=O)O**

ion formed	atom	deprotonation enthalpy (eV)
CC(C)N(CCl)C(=O)[O-]	O	14.466

**CC(C)N(N)C(=O)O**

ion formed	atom	deprotonation enthalpy (eV)
CC(C)N(N)C(=O)[O-]	O	14.778

**CCN(C(=O)O)C(=O)O**

ion formed	atom	deprotonation enthalpy (eV)
CCN(C(=O)[O-])C(=O)O	O	13.766

**CCN(C(=O)O)c1ccc(C)cc1**

ion formed	atom	deprotonation enthalpy (eV)
CCN(C(=O)[O-])c1ccc(C)cc1	O	14.686

**CCN(C(=O)O)c1ccc(Cl)cc1**

ion formed	atom	deprotonation enthalpy (eV)
CCN(C(=O)[O-])c1ccc(Cl)cc1	O	14.456

**CCN(C(=O)O)c1ccc(F)cc1**

ion formed	atom	deprotonation enthalpy (eV)
CCN(C(=O)[O-])c1ccc(F)cc1	O	14.555

**CCN(CCO)C(=O)O**

ion formed	atom	deprotonation enthalpy (eV)
CCN(CCO)C(=O)[O-]	O	14.575

**CCN(CN)C(=O)O**

ion formed	atom	deprotonation enthalpy (eV)
CCN(CN)C(=O)[O-]	O	14.847

**CCNC(=O)O**

ion formed	atom	deprotonation enthalpy (eV)
CCNC(=O)[O-]	O	15.075
CC[N-]C(=O)O	N	15.563